Computed isomers (isolated molecules, 298.15 K):

C8H4F3N3O (±0.7 kcal/mol)

| isomer | relative enthalpy (kcal/mol) |
| --- | --- |
| Oc1ncc2c(C(F)(F)F)ccnc2n1 | 0.0 |
| N#Cc1cc(C(F)(F)F)cc(C(N)=O)n1 | 0.3 |
| FC(F)(F)Oc1ncc2cccnc2n1 | 5.9 |
| FC(F)(F)Oc1cccc2ncnnc12 | 37.0 |
| FC(F)(F)Oc1cnnc2cnccc12 | 38.0 |
| FC(F)(F)Oc1cnnc2ccncc12 | 38.5 |

C8H9ClO (±0.5 kcal/mol)

| isomer | relative enthalpy (kcal/mol) |
| --- | --- |
| OCCc1ccccc1Cl | 0.0 |
| COc1cc(Cl)ccc1C | 5.2 |
| COc1cccc(Cl)c1C | 5.8 |
| CCOc1ccccc1Cl | 6.8 |
| COc1ccc(CCl)cc1 | 8.1 |

C13H16O2 (±0.2 kcal/mol)

| isomer | relative enthalpy (kcal/mol) |
| --- | --- |
| CC(=O)C/C=C(\O)Cc1ccc(C)cc1 | 0.0 |
| CC(=O)C/C=C(/O)Cc1ccc(C)cc1 | 4.0 |

C6H6O2S (±0.19 kcal/mol)

| isomer | relative enthalpy (kcal/mol) |
| --- | --- |
| C#C[C@@H]1C[C@@H](S)OC1=O | 0.0 |
| C#C[C@@H]1C[C@H](S)OC1=O | 0.8 |

C8H8O (±0.4 kcal/mol)

| isomer | relative enthalpy (kcal/mol) |
| --- | --- |
| Cc1cccc(C=O)c1 | 0.0 |
| c1ccc2c(c1)CCO2 | 4.7 |
| c1ccc([C@@H]2CO2)cc1 | 26.7 |
| O[C@@H]1C=CC2=CC=C[C@H]21 | 38.4 |
| C#Cc1ccc(CC)o1 | 49.8 |
| C=C/C=C(\C#CC)C=O | 60.6 |
| C=C(C=O)/C=C/C#CC | 62.3 |
| CC#CC=C=CC(C)=O | 71.3 |
| C#C[C@@H]1C[C@@H]1/C=C/C=O | 75.0 |
| C#CC/C(O)=C/C#CC | 81.4 |
| C#C[C@@H](C=O)CC#CC | 84.4 |
| C#CCC(C=O)CC#C | 85.9 |

C8H13F3O (±0.2 kcal/mol)

| isomer | relative enthalpy (kcal/mol) |
| --- | --- |
| CO[C@@H]1CCC[C@@H](C(F)(F)F)C1 | 0.0 |
| CO[C@@H]1CCC[C@H](C(F)(F)F)C1 | 0.6 |

C18H33NOS (±0.3 kcal/mol)

| isomer | relative enthalpy (kcal/mol) |
| --- | --- |
| C[C@@]12CC[C@H](CCOCCC3CCCCC3)S[C@]1(C)CN2 | 0.0 |
| C[C@@]12CC[C@@H](CCOCCC3CCCCC3)S[C@@]1(C)CN2 | 8.6 |
| C[C@@]12CC[C@H](CCOCCC3CCCCC3)S[C@@]1(C)CN2 | 14.6 |

C12H17N2P (±0.7 kcal/mol)

| isomer | relative enthalpy (kcal/mol) |
| --- | --- |
| CP(C)C[C@@](N)(C#N)Cc1ccccc1 | 0.0 |
| CP(C)[C@@](N)(C#N)CCc1ccccc1 | 3.2 |
| CCc1ccc(C#N)c([P@@](C)CCN)c1 | 4.1 |
| CP(C)[C@@H]1CNC[C@@H]2c3ccncc3[C@@H]21 | 32.2 |
| C#C[C@@H](C)N(N)c1cccc(P(C)C)c1 | 64.1 |